Calculated tautomeric equilibria (isolated molecules, 298.15 K, ±1.2 to 3 kJ/mol)

tautomer A	tautomer B	ΔH (A to B) (kJ/mol)	ΔG (A to B) (kJ/mol)
Cc1cc(C=NO)nc2noc(C#N)c12	C=C1CC(=C=NO)Nc2noc(C#N)c21	163	160
Cc1cc(C=NO)nc2noc(C#N)c12	C=c1cc(CN=O)nc2c1=C(C#N)ON2	192	191
Cc1cc(C=NO)nc2noc(C#N)c12	C=C1CC(C=NO)=Nc2noc(C#N)c21	63	63
Cc1cc(C=NO)nc2noc(C#N)c12	Cc1cc(=CN=O)nc2c1=C(C#N)ON2	141	141
CS(=O)CC=S	CS(=O)C=CS	-5	-6
CC(C)(C)c1ccc2nc(C(C)(C)C)[nH]c2c1	CC(C)(C)c1ccc2[nH]c(C(C)(C)C)nc2c1	0	0
CC(=O)OC(C)OS(C)(=O)=O	C=C(O)OC(C)OS(C)(=O)=O	112	114
CC(=O)c1ccc(C)[nH]1	CC1=NC(=C(C)O)C=C1	58	62
CC(=O)c1ccc(C)[nH]1	C=C1C=CC(C(=C)O)N1	159	166
CC(=O)c1ccc(C)[nH]1	C=c1ccc(=C(C)O)[nH]1	127	127
CC(=O)c1ccc(C)[nH]1	C=C(O)C1=CCC(C)=N1	117	120
COC(=O)C(CO)OP(=O)(O)O	COC(O)=C(CO)OP(=O)(O)O	96	94
C=CC1CC(C#N)OC1=O	C=CC1=C(O)OC(C#N)C1	71	69
CC(=O)Nc1ccc([N+](=O)[O-])cn1	CC(=O)N=c1ccc([N+](=O)[O-])c[nH]1	38	41
CC(=O)Nc1ccc([N+](=O)[O-])cn1	C=C(O)Nc1ccc([N+](=O)[O-])cn1	90	94
CC(=O)Nc1ccc([N+](=O)[O-])cn1	CC(=O)N=C1C=CC(=[N+]([O-])O)C=N1	148	147
CC(=O)Nc1ccc([N+](=O)[O-])cn1	C=C(O)N=C1C=CC([N+](=O)[O-])C=N1	212	216